Calculated bond strengths (gas phase, 298.15 K, ±0.6 kcal/mol):

N#Cc1cccc(C(=O)NCF)c1:

bond	radicals formed	bond dissociation enthalpy (kcal/mol)
C-N	N#Cc1cccc([C]=O)c1 + [NH]CF	95.4
C-H	N#Cc1cccc(C(=O)N[CH]F)c1 + [H]	98.6
C-N	N#Cc1cccc(C([NH])=O)c1 + [CH2]F	99.2
C-C	N#Cc1c[c]ccc1 + O=[C]NCF	100.9
C-F	[CH2]NC(=O)c1cccc(C#N)c1 + [F]	108.1
N-H	N#Cc1cccc(C(=O)[N]CF)c1 + [H]	108.2
C-H	N#Cc1cc[c]c(C(=O)NCF)c1 + [H]	111.4
C-H	N#Cc1[c]c(C(=O)NCF)ccc1 + [H]	112.4
C-H	N#Cc1c[c]cc(C(=O)NCF)c1 + [H]	113.7
C-H	N#Cc1[c]ccc(C(=O)NCF)c1 + [H]	114.9
C-C	[C]#N + O=C(NCF)c1c[c]ccc1	132.7

N#Cc1cccc(C(=O)NCN)c1:

bond	radicals formed	bond dissociation enthalpy (kcal/mol)
C-N	[CH2]NC(=O)c1cccc(C#N)c1 + [NH2]	82.8
C-N	N#Cc1cccc(C([NH])=O)c1 + [CH2]N	91.6
C-H	N#Cc1cccc(C(=O)N[CH]N)c1 + [H]	93.0
C-N	N#Cc1cccc([C]=O)c1 + [NH]CN	97.6
C-C	N#Cc1c[c]ccc1 + NCN[C]=O	101.1
N-H	N#Cc1cccc(C(=O)NC[NH])c1 + [H]	101.9
N-H	N#Cc1cccc(C(=O)[N]CN)c1 + [H]	106.7
C-H	N#Cc1cc[c]c(C(=O)NCN)c1 + [H]	111.6
C-H	N#Cc1[c]c(C(=O)NCN)ccc1 + [H]	112.5
C-H	N#Cc1c[c]cc(C(=O)NCN)c1 + [H]	113.5
C-H	N#Cc1[c]ccc(C(=O)NCN)c1 + [H]	114.8
C-C	[C]#N + NCNC(=O)c1c[c]ccc1	133.1

N#Cc1cccc(C(=O)NCO)c1:

bond	radicals formed	bond dissociation enthalpy (kcal/mol)
C-H	N#Cc1cccc(C(=O)N[CH]O)c1 + [H]	92.4
C-O	[CH2]NC(=O)c1cccc(C#N)c1 + [OH]	92.6
C-N	N#Cc1cccc(C([NH])=O)c1 + [CH2]O	97.1
C-N	N#Cc1cccc([C]=O)c1 + [NH]CO	98.4
C-C	N#Cc1c[c]ccc1 + O=[C]NCO	102.4
N-H	N#Cc1cccc(C(=O)[N]CO)c1 + [H]	107.6
O-H	N#Cc1cccc(C(=O)NC[O])c1 + [H]	108.1
C-H	N#Cc1cc[c]c(C(=O)NCO)c1 + [H]	112.0
C-H	N#Cc1[c]c(C(=O)NCO)ccc1 + [H]	113.0
C-H	N#Cc1c[c]cc(C(=O)NCO)c1 + [H]	113.6
C-H	N#Cc1[c]ccc(C(=O)NCO)c1 + [H]	114.8
C-C	[C]#N + O=C(NCO)c1c[c]ccc1	132.9

N#Cc1cccc(C(=O)NCS)c1:

bond	radicals formed	bond dissociation enthalpy (kcal/mol)
C-S	[CH2]NC(=O)c1cccc(C#N)c1 + [SH]	68.4
S-H	N#Cc1cccc(C(=O)NC[S])c1 + [H]	88.2
C-N	N#Cc1cccc(C([NH])=O)c1 + [CH2]S	89.2
C-H	N#Cc1cccc(C(=O)N[CH]S)c1 + [H]	91.7
C-N	N#Cc1cccc([C]=O)c1 + [NH]CS	96.9
C-C	N#Cc1c[c]ccc1 + O=[C]NCS	101.9
N-H	N#Cc1cccc(C(=O)[N]CS)c1 + [H]	105.7
C-H	N#Cc1cc[c]c(C(=O)NCS)c1 + [H]	111.5
C-H	N#Cc1[c]c(C(=O)NCS)ccc1 + [H]	112.5
C-H	N#Cc1c[c]cc(C(=O)NCS)c1 + [H]	113.3
C-H	N#Cc1[c]ccc(C(=O)NCS)c1 + [H]	114.8
C-C	[C]#N + O=C(NCS)c1c[c]ccc1	132.6

N#Cc1cccc(C(=O)NC[N+](=O)[O-])c1:

bond	radicals formed	bond dissociation enthalpy (kcal/mol)
C-N	[CH2]NC(=O)c1cccc(C#N)c1 + O=[N+][O-]	54.5
C-H	N#Cc1cccc(C(=O)N[CH][N+](=O)[O-])c1 + [H]	88.5
C-N	N#Cc1cccc(C([NH])=O)c1 + [CH2][N+](=O)[O-]	95.3
C-N	N#Cc1cccc([C]=O)c1 + [NH]C[N+](=O)[O-]	96.0
C-C	N#Cc1c[c]ccc1 + O=[C]NC[N+](=O)[O-]	103.1
N-H	N#Cc1cccc(C(=O)[N]C[N+](=O)[O-])c1 + [H]	109.7
C-H	N#Cc1cc[c]c(C(=O)NC[N+](=O)[O-])c1 + [H]	112.0
C-H	N#Cc1[c]c(C(=O)NC[N+](=O)[O-])ccc1 + [H]	113.0
C-H	N#Cc1c[c]cc(C(=O)NC[N+](=O)[O-])c1 + [H]	113.8
C-H	N#Cc1[c]ccc(C(=O)NC[N+](=O)[O-])c1 + [H]	114.9
C-C	[C]#N + O=C(NC[N+](=O)[O-])c1c[c]ccc1	132.7

N#Cc1cccc(C(=O)NCc2ccccc2)c1:

bond	radicals formed	bond dissociation enthalpy (kcal/mol)
C-H	N#Cc1cccc(C(=O)N[CH]c2ccccc2)c1 + [H]	82.4
C-N	N#Cc1cccc(C([NH])=O)c1 + [CH2]c1ccccc1	83.0
C-C	[CH2]NC(=O)c1cccc(C#N)c1 + [c]1ccccc1	96.1
C-N	N#Cc1cccc([C]=O)c1 + [NH]Cc1ccccc1	98.0
C-C	N#Cc1c[c]ccc1 + O=[C]NCc1ccccc1	101.4
N-H	N#Cc1cccc(C(=O)[N]Cc2ccccc2)c1 + [H]	106.8
C-H	N#Cc1cc[c]c(C(=O)NCc2ccccc2)c1 + [H]	111.6
C-H	N#Cc1cccc(C(=O)NCc2[c]cccc2)c1 + [H]	112.4
C-H	N#Cc1[c]c(C(=O)NCc2ccccc2)ccc1 + [H]	112.6
C-H	N#Cc1cccc(C(=O)NCc2c[c]ccc2)c1 + [H]	112.6
C-H	N#Cc1cccc(C(=O)NCc2cc[c]cc2)c1 + [H]	112.9
C-H	N#Cc1c[c]cc(C(=O)NCc2ccccc2)c1 + [H]	113.5
C-H	N#Cc1[c]ccc(C(=O)NCc2ccccc2)c1 + [H]	114.7
C-C	[C]#N + O=C(NCc1ccccc1)c1c[c]ccc1	133.2